Relaxed molecules: calculated positions (Å); atoms in no particular order

atom x y z
C1 0.560 0.224 -0.139
C2 -0.508 0.541 3.976
O3 1.479 0.123 -2.836
H4 1.959 1.353 1.803
C5 -1.371 -0.101 3.091
H6 -0.796 -1.378 -5.292
C7 0.396 -0.298 -2.510
H8 1.539 0.617 -0.391
H9 -1.150 -0.702 -1.015
O10 -0.473 -0.853 -3.375
H11 0.195 0.096 -5.096
C12 -1.040 -0.216 1.751
H13 -0.769 0.630 5.021
H14 0.912 -1.492 -4.782
H15 -2.304 -0.512 3.451
H16 1.369 1.560 4.191
H17 -1.719 -0.720 1.077
C18 -0.161 -0.287 -1.144
C19 -0.002 -0.906 -4.725
C20 0.693 1.063 3.511
C21 0.164 0.311 1.267
C22 1.024 0.946 2.166

Bonds of each atom but hydrogen, with their lengths:
C1: H8 1.085, C18 1.338, C21 1.463
C2: C5 1.393, H13 1.081, C20 1.390
O3: C7 1.207
C5: C2 1.393, C12 1.385, H15 1.081
C7: O3 1.207, O10 1.346, C18 1.475
O10: C7 1.346, C19 1.431
C12: C5 1.385, H17 1.081, C21 1.401
C18: C1 1.338, C7 1.475, H9 1.080
C19: H6 1.084, O10 1.431, H11 1.086, H14 1.087
C20: C2 1.390, H16 1.080, C22 1.390
C21: C1 1.463, C12 1.401, C22 1.397
C22: H4 1.082, C20 1.390, C21 1.397

Double bonds: C1=C18, O3=C7
Aromatic bonds: C2:C5, C2:C20, C5:C12, C12:C21, C20:C22, C21:C22

SMILES: COC(=O)/C=C/c1ccccc1

Atoms in the order of the SMILES: C19, O10, C7, O3, C18, C1, C21, C22, C20, C2, C5, C12

atom x y z
H1 0.236 0.944 0.195
H2 2.718 2.621 -0.469
H3 1.419 -1.890 0.865
N4 1.367 1.420 -1.536
H5 1.064 3.258 -0.508
C6 0.184 1.607 -2.371
H7 0.415 2.338 -3.142
C8 1.834 2.729 -1.087
H9 -0.110 -0.841 -1.531
O10 2.178 0.519 0.480
O11 1.909 -1.304 -1.635
C12 0.780 -0.860 -0.896
H13 -0.675 1.978 -1.793
H14 -1.618 0.042 3.928
H15 2.081 3.329 -1.960
C16 -1.958 -1.800 0.553
C17 -2.940 -0.780 2.468
H18 2.841 -0.034 0.052
H19 2.162 -0.557 -2.194
C20 -0.568 -0.837 2.254
C21 -1.695 -0.472 2.982
C22 -0.682 -1.505 1.034
C23 0.537 -1.855 0.228
H24 -0.103 0.683 -2.865
F25 -4.037 -0.430 3.164
C26 1.078 0.553 -0.391
H27 0.415 -0.593 2.633
H28 -4.090 -1.663 0.900
C29 -3.098 -1.440 1.263
H30 0.422 -2.839 -0.229
H31 -2.065 -2.322 -0.389

Bonds of each atom but hydrogen, with their lengths:
N4: C6 1.460, C8 1.461, C26 1.465
C6: N4 1.460, H7 1.087, H13 1.100, H24 1.086
C8: H2 1.084, N4 1.461, H5 1.099, H15 1.088
O10: H18 0.964, C26 1.403
O11: C12 1.421, H19 0.967
C12: H9 1.093, O11 1.421, C23 1.521, C26 1.530
C16: C22 1.395, C29 1.390, H31 1.082
C17: C21 1.382, F25 1.345, C29 1.383
C20: C21 1.390, C22 1.396, H27 1.081
C21: H14 1.079, C17 1.382, C20 1.390
C22: C16 1.395, C20 1.396, C23 1.503
C23: H3 1.089, C12 1.521, C22 1.503, H30 1.091
F25: C17 1.345
C26: H1 1.098, N4 1.465, O10 1.403, C12 1.530
C29: C16 1.390, C17 1.383, H28 1.080

Aromatic bonds: C16:C22, C16:C29, C17:C21, C17:C29, C20:C21, C20:C22

SMILES: CN(C)[C@H](O)[C@@H](O)Cc1ccc(F)cc1

Atoms in the order of the SMILES: C8, N4, C6, C26, O10, C12, O11, C23, C22, C20, C21, C17, F25, C29, C16